**Computed torsional profiles of FCCC1CC1 (gas phase, the rest relaxed at each angle, atoms numbered as in the SMILES, hydrogens last, from a machine-learned potential, ±0.1 kcal/mol)**

F1-C2-C3-C4 angle (degrees): torsional energy (kcal/mol)
- 0: 5.2
- 15: 4.3
- 30: 2.5
- 45: 0.8
- 60: 0.0
- 75: 0.3
- 90: 1.5
- 105: 2.8
- 120: 3.4
- 135: 2.8
- 150: 1.7
- 165: 0.6
- 180: 0.2
- 195: 0.6
- 210: 1.7
- 225: 2.8
- 240: 3.4
- 255: 2.8
- 270: 1.5
- 285: 0.3
- 300: 0.0
- 315: 0.8
- 330: 2.5
- 345: 4.3